Bond dissociation enthalpies of CNC(=O)CN=[N+]=[N-], calculated (isolated molecules, 298.15 K, ±1.9 kJ/mol)

| bond | radicals formed | bond dissociation enthalpy (kJ/mol) |
| --- | --- | --- |
| N-H | C[N]C(=O)CN=[N+]=[N-] + hydrogen atom, [H] | 462.3 |
| C-N | C[NH] + [N-]=[N+]=NC[C]=O | 412.2 |
| C-N | methyl radical, [CH3] + [N-]=[N+]=NCC([NH])=O | 407.0 |
| C-H | [CH2]NC(=O)CN=[N+]=[N-] + hydrogen atom, [H] | 392.2 |
| C-H | CNC(=O)[CH]N=[N+]=[N-] + hydrogen atom, [H] | 361.8 |
| C-C | CN[C]=O + [CH2]N=[N+]=[N-] | 331.4 |
| C-N | [CH2]C(=O)NC + [N]=[N+]=[N-] | 287.0 |